Computed bond dissociation enthalpies (gas phase, 298.15 K, some bonds left out, ±2 kJ/mol)

CSc1cccc(NC(=O)CC(N)=O)c1

| bond | radicals formed | bond dissociation enthalpy (kJ/mol) |
| --- | --- | --- |
| C-S | [CH3] (methyl radical) + NC(=O)CC(=O)Nc1cccc([S])c1 | 284 |
| C-S | C[S] + NC(=O)CC(=O)Nc1c[c]ccc1 | 364 |
| C-N | CSc1c[c]ccc1 + [NH]C(=O)CC(N)=O | 474 |
| C-N | CSc1cccc([NH])c1 + NC(=O)C[C]=O | 364 |
| C-C | CSc1cccc(N[C]=O)c1 + [CH2]C(N)=O | 363 |
| C-C | [CH2]C(=O)Nc1cccc(SC)c1 + N[C]=O | 359 |
| C-N | CSc1cccc(NC(=O)C[C]=O)c1 + [NH2] (amino radical) | 427 |
| C-H | [CH2]Sc1cccc(NC(=O)CC(N)=O)c1 + [H] (hydrogen atom) | 395 |
| C-H | CSc1[c]ccc(NC(=O)CC(N)=O)c1 + [H] (hydrogen atom) | 475 |
| C-H | CSc1c[c]cc(NC(=O)CC(N)=O)c1 + [H] (hydrogen atom) | 472 |
| C-H | CSc1cc[c]c(NC(=O)CC(N)=O)c1 + [H] (hydrogen atom) | 478 |
| N-H | CSc1cccc([N]C(=O)CC(N)=O)c1 + [H] (hydrogen atom) | 405 |
| C-H | CSc1cccc(NC(=O)[CH]C(N)=O)c1 + [H] (hydrogen atom) | 386 |
| N-H | CSc1cccc(NC(=O)CC([NH])=O)c1 + [H] (hydrogen atom) | 480 |
| C-H | CSc1[c]c(NC(=O)CC(N)=O)ccc1 + [H] (hydrogen atom) | 469 |

CSc1cccc(NC(=O)CCO)c1

| bond | radicals formed | bond dissociation enthalpy (kJ/mol) |
| --- | --- | --- |
| C-S | [CH3] (methyl radical) + O=C(CCO)Nc1cccc([S])c1 | 289 |
| C-S | C[S] + O=C(CCO)Nc1c[c]ccc1 | 364 |
| C-N | CSc1c[c]ccc1 + [NH]C(=O)CCO | 467 |
| C-N | CSc1cccc([NH])c1 + O=[C]CCO | 356 |
| C-C | CSc1cccc(N[C]=O)c1 + [CH2]CO | 378 |
| C-C | [CH2]C(=O)Nc1cccc(SC)c1 + [CH2]O | 357 |
| C-O | [CH2]CC(=O)Nc1cccc(SC)c1 + [OH] (hydroxyl radical) | 403 |
| C-H | [CH2]Sc1cccc(NC(=O)CCO)c1 + [H] (hydrogen atom) | 395 |
| C-H | CSc1[c]ccc(NC(=O)CCO)c1 + [H] (hydrogen atom) | 478 |
| C-H | CSc1c[c]cc(NC(=O)CCO)c1 + [H] (hydrogen atom) | 472 |
| C-H | CSc1cc[c]c(NC(=O)CCO)c1 + [H] (hydrogen atom) | 476 |
| N-H | CSc1cccc([N]C(=O)CCO)c1 + [H] (hydrogen atom) | 403 |
| C-H | CSc1cccc(NC(=O)[CH]CO)c1 + [H] (hydrogen atom) | 400 |
| C-H | CSc1cccc(NC(=O)C[CH]O)c1 + [H] (hydrogen atom) | 401 |
| O-H | CSc1cccc(NC(=O)CC[O])c1 + [H] (hydrogen atom) | 446 |
| C-H | CSc1[c]c(NC(=O)CCO)ccc1 + [H] (hydrogen atom) | 469 |

CSc1cccc(NC(=O)CCl)c1

| bond | radicals formed | bond dissociation enthalpy (kJ/mol) |
| --- | --- | --- |
| C-S | [CH3] (methyl radical) + O=C(CCl)Nc1cccc([S])c1 | 286 |
| C-S | C[S] + O=C(CCl)Nc1c[c]ccc1 | 364 |
| C-N | CSc1c[c]ccc1 + [NH]C(=O)CCl | 476 |
| C-N | CSc1cccc([NH])c1 + O=[C]CCl | 359 |
| C-C | CSc1cccc(N[C]=O)c1 + [CH2]Cl | 357 |
| C-Cl | [CH2]C(=O)Nc1cccc(SC)c1 + [Cl] (chlorine atom) | 333 |
| C-H | [CH2]Sc1cccc(NC(=O)CCl)c1 + [H] (hydrogen atom) | 395 |
| C-H | CSc1[c]ccc(NC(=O)CCl)c1 + [H] (hydrogen atom) | 476 |
| C-H | CSc1c[c]cc(NC(=O)CCl)c1 + [H] (hydrogen atom) | 472 |
| C-H | CSc1cc[c]c(NC(=O)CCl)c1 + [H] (hydrogen atom) | 477 |
| N-H | CSc1cccc([N]C(=O)CCl)c1 + [H] (hydrogen atom) | 411 |
| C-H | CSc1cccc(NC(=O)[CH]Cl)c1 + [H] (hydrogen atom) | 389 |
| C-H | CSc1[c]c(NC(=O)CCl)ccc1 + [H] (hydrogen atom) | 470 |

CSc1cccc(NC(=O)CN(C)C)c1

| bond | radicals formed | bond dissociation enthalpy (kJ/mol) |
| --- | --- | --- |
| C-S | [CH3] (methyl radical) + CN(C)CC(=O)Nc1cccc([S])c1 | 284 |
| C-S | C[S] + CN(C)CC(=O)Nc1c[c]ccc1 | 364 |
| C-N | CSc1c[c]ccc1 + CN(C)CC([NH])=O | 483 |
| C-N | CSc1cccc([NH])c1 + CN(C)C[C]=O | 360 |
| C-C | CSc1cccc(N[C]=O)c1 + [CH2]N(C)C | 344 |
| C-N | [CH2]C(=O)Nc1cccc(SC)c1 + C[N]C | 329 |
| C-N | C[N]CC(=O)Nc1cccc(SC)c1 + [CH3] (methyl radical) | 328 |
| C-H | [CH2]Sc1cccc(NC(=O)CN(C)C)c1 + [H] (hydrogen atom) | 396 |
| C-H | CSc1[c]ccc(NC(=O)CN(C)C)c1 + [H] (hydrogen atom) | 476 |
| C-H | CSc1c[c]cc(NC(=O)CN(C)C)c1 + [H] (hydrogen atom) | 471 |
| C-H | CSc1cc[c]c(NC(=O)CN(C)C)c1 + [H] (hydrogen atom) | 477 |
| N-H | CSc1cccc([N]C(=O)CN(C)C)c1 + [H] (hydrogen atom) | 422 |
| C-H | CSc1cccc(NC(=O)[CH]N(C)C)c1 + [H] (hydrogen atom) | 376 |
| C-H | [CH2]N(C)CC(=O)Nc1cccc(SC)c1 + [H] (hydrogen atom) | 402 |
| C-H | CSc1[c]c(NC(=O)CN(C)C)ccc1 + [H] (hydrogen atom) | 470 |

CSc1cccc(NC(=O)CN)c1

| bond | radicals formed | bond dissociation enthalpy (kJ/mol) |
| --- | --- | --- |
| C-S | [CH3] (methyl radical) + NCC(=O)Nc1cccc([S])c1 | 284 |
| C-S | C[S] + NCC(=O)Nc1c[c]ccc1 | 364 |
| C-N | CSc1c[c]ccc1 + [NH]C(=O)CN | 473 |
| C-N | CSc1cccc([NH])c1 + NC[C]=O | 358 |
| C-C | CSc1cccc(N[C]=O)c1 + [CH2]N | 348 |
| C-N | [CH2]C(=O)Nc1cccc(SC)c1 + [NH2] (amino radical) | 354 |
| C-H | [CH2]Sc1cccc(NC(=O)CN)c1 + [H] (hydrogen atom) | 396 |
| C-H | CSc1[c]ccc(NC(=O)CN)c1 + [H] (hydrogen atom) | 476 |
| C-H | CSc1c[c]cc(NC(=O)CN)c1 + [H] (hydrogen atom) | 471 |
| C-H | CSc1cc[c]c(NC(=O)CN)c1 + [H] (hydrogen atom) | 477 |
| N-H | CSc1cccc([N]C(=O)CN)c1 + [H] (hydrogen atom) | 412 |
| C-H | CSc1cccc(NC(=O)[CH]N)c1 + [H] (hydrogen atom) | 354 |
| N-H | CSc1cccc(NC(=O)C[NH])c1 + [H] (hydrogen atom) | 418 |
| C-H | CSc1[c]c(NC(=O)CN)ccc1 + [H] (hydrogen atom) | 470 |

CSc1cccc(NC(=O)CS(C)(=O)=O)c1

| bond | radicals formed | bond dissociation enthalpy (kJ/mol) |
| --- | --- | --- |
| C-S | [CH3] (methyl radical) + CS(=O)(=O)CC(=O)Nc1cccc([S])c1 | 287 |
| C-S | C[S] + CS(=O)(=O)CC(=O)Nc1c[c]ccc1 | 364 |
| C-N | CSc1c[c]ccc1 + CS(=O)(=O)CC([NH])=O | 476 |
| C-N | CSc1cccc([NH])c1 + CS(=O)(=O)C[C]=O | 372 |
| C-C | CSc1cccc(N[C]=O)c1 + [CH2]S(C)(=O)=O | 382 |
| C-S | [CH2]C(=O)Nc1cccc(SC)c1 + C[S](=O)=O | 288 |
| C-S | CSc1cccc(NC(=O)C[S](=O)=O)c1 + [CH3] (methyl radical) | 312 |
| C-H | [CH2]Sc1cccc(NC(=O)CS(C)(=O)=O)c1 + [H] (hydrogen atom) | 395 |
| C-H | CSc1[c]ccc(NC(=O)CS(C)(=O)=O)c1 + [H] (hydrogen atom) | 477 |
| C-H | CSc1c[c]cc(NC(=O)CS(C)(=O)=O)c1 + [H] (hydrogen atom) | 473 |
| C-H | CSc1cc[c]c(NC(=O)CS(C)(=O)=O)c1 + [H] (hydrogen atom) | 479 |
| N-H | CSc1cccc([N]C(=O)CS(C)(=O)=O)c1 + [H] (hydrogen atom) | 418 |
| C-H | CSc1cccc(NC(=O)[CH]S(C)(=O)=O)c1 + [H] (hydrogen atom) | 416 |
| C-H | CSc1[c]c(NC(=O)CS(C)(=O)=O)ccc1 + [H] (hydrogen atom) | 470 |